Calculated heats of reaction (gas phase, 298.15 K, ±3 kJ/mol)

reaction,heat of reaction (kJ/mol)
CCC(C)C(NC(C)=O)C(=O)O → CC(=O)NC(C(=O)O)C1CCC1 + hydrogen ([H][H]),145.2
CC(=O)NC(C)C1CCC1 + formic acid (O=CO) → CC(=O)NC(C(=O)O)C1CCC1 + methane (C),-36.4